# Bond strengths (calculated, isolated molecules, 298.15 K, machine-learned potential, ±0.5 kcal/mol)

## COCN(C=O)Cc1ccco1

| bond | radicals formed | bond dissociation enthalpy (kcal/mol) |
| --- | --- | --- |
| C-H | COCN(C=O)Cc1[c]cco1 + [H] | 120.2 |
| C-H | COCN(C=O)Cc1c[c]co1 + [H] | 119.8 |
| C-H | COCN(C=O)Cc1cc[c]o1 + [H] | 119.7 |
| C-C | [CH2]N(C=O)COC + [c]1ccco1 | 105.2 |
| C-H | [CH2]OCN(C=O)Cc1ccco1 + [H] | 97.2 |
| C-H | CO[CH]N(C=O)Cc1ccco1 + [H] | 96.3 |
| C-N | COC[N]Cc1ccco1 + [CH]=O | 95.6 |
| C-N | [CH2]OC + O=C[N]Cc1ccco1 | 95.4 |
| C-H | COCN([C]=O)Cc1ccco1 + [H] | 94.0 |
| C-H | COCN([CH]c1ccco1)C=O + [H] | 85.4 |
| C-O | [CH3] + [O]CN(C=O)Cc1ccco1 | 84.7 |
| C-O | C[O] + [CH2]N(C=O)Cc1ccco1 | 83.1 |
| C-N | COC[N]C=O + [CH2]c1ccco1 | 79.5 |

## C=CC=CC(=O)B(O)O

| bond | radicals formed | bond dissociation enthalpy (kcal/mol) |
| --- | --- | --- |
| B-O | C=CC=CC(=O)[B]O + [OH] | 150.9 |
| C-C | [CH]=C + [CH]=CC(=O)B(O)O | 117.1 |
| C-H | [CH]=CC=CC(=O)B(O)O + [H] | 112.1 |
| C-H | C=CC=[C]C(=O)B(O)O + [H] | 109.2 |
| O-H | C=CC=CC(=O)B([O])O + [H] | 108.1 |
| C-H | C=C[C]=CC(=O)B(O)O + [H] | 103.1 |
| C-H | C=[C]C=CC(=O)B(O)O + [H] | 97.4 |
| C-C | [CH]=CC=C + O=[C]B(O)O | 94.7 |
| C-B | C=CC=C[C]=O + O[B]O | 93.0 |

## NCNC(=O)OCBr

| bond | radicals formed | bond dissociation enthalpy (kcal/mol) |
| --- | --- | --- |
| N-H | NC[N]C(=O)OCBr + [H] | 109.8 |
| C-N | [NH]CN + O=[C]OCBr | 104.3 |
| N-H | [NH]CNC(=O)OCBr + [H] | 103.4 |
| C-H | NCNC(=O)O[CH]Br + [H] | 99.7 |
| C-H | N[CH]NC(=O)OCBr + [H] | 97.0 |
| C-O | NCN[C]=O + [O]CBr | 96.8 |
| C-N | [CH2]N + [NH]C(=O)OCBr | 94.8 |
| C-O | NCNC([O])=O + [CH2]Br | 88.0 |
| C-N | [NH2] + [CH2]NC(=O)OCBr | 84.1 |
| C-Br | [CH2]OC(=O)NCN + [Br] | 68.7 |

## CS(=O)(=O)CC(O)C#N

| bond | radicals formed | bond dissociation enthalpy (kcal/mol) |
| --- | --- | --- |
| O-H | CS(=O)(=O)CC([O])C#N + [H] | 111.2 |
| C-C | CS(=O)(=O)C[CH]O + [C]#N | 108.8 |
| C-H | [CH2]S(=O)(=O)CC(O)C#N + [H] | 104.9 |
| C-H | CS(=O)(=O)[CH]C(O)C#N + [H] | 103.1 |
| C-O | CS(=O)(=O)C[CH]C#N + [OH] | 85.7 |
| C-H | CS(=O)(=O)C[C](O)C#N + [H] | 84.4 |
| C-C | [CH2]S(C)(=O)=O + N#C[CH]O | 81.2 |
| C-S | [CH3] + N#CC(O)C[S](=O)=O | 74.2 |
| C-S | C[S](=O)=O + [CH2]C(O)C#N | 73.5 |

## NC(=O)c1cccc(CCl)c1

| bond | radicals formed | bond dissociation enthalpy (kcal/mol) |
| --- | --- | --- |
| C-H | NC(=O)c1cc[c]c(CCl)c1 + [H] | 113.3 |
| C-H | NC(=O)c1c[c]cc(CCl)c1 + [H] | 113.1 |
| C-H | NC(=O)c1[c]c(CCl)ccc1 + [H] | 111.5 |
| C-H | NC(=O)c1[c]ccc(CCl)c1 + [H] | 111.3 |
| N-H | [NH]C(=O)c1cccc(CCl)c1 + [H] | 110.7 |
| C-C | NC(=O)c1c[c]ccc1 + [CH2]Cl | 100.9 |
| C-C | N[C]=O + ClCc1c[c]ccc1 | 100.6 |
| C-N | [NH2] + O=[C]c1cccc(CCl)c1 | 98.4 |
| C-H | NC(=O)c1cccc([CH]Cl)c1 + [H] | 86.4 |
| C-Cl | [CH2]c1cccc(C(N)=O)c1 + [Cl] | 71.7 |

## COc1cccc(C(=O)OCCl)c1

| bond | radicals formed | bond dissociation enthalpy (kcal/mol) |
| --- | --- | --- |
| C-H | COc1[c]ccc(C(=O)OCCl)c1 + [H] | 114.9 |
| C-H | COc1cc[c]c(C(=O)OCCl)c1 + [H] | 114.7 |
| C-H | COc1[c]c(C(=O)OCCl)ccc1 + [H] | 114.0 |
| C-H | COc1c[c]cc(C(=O)OCCl)c1 + [H] | 113.1 |
| C-C | COc1c[c]ccc1 + O=[C]OCCl | 108.8 |
| C-O | C[O] + O=C(OCCl)c1c[c]ccc1 | 102.7 |
| C-H | [CH2]Oc1cccc(C(=O)OCCl)c1 + [H] | 98.2 |
| C-H | COc1cccc(C(=O)O[CH]Cl)c1 + [H] | 98.2 |
| C-O | COc1cccc([C]=O)c1 + [O]CCl | 96.7 |
| C-O | COc1cccc(C([O])=O)c1 + [CH2]Cl | 86.1 |
| C-Cl | [CH2]OC(=O)c1cccc(OC)c1 + [Cl] | 82.2 |
| C-O | [CH3] + [O]c1cccc(C(=O)OCCl)c1 | 67.2 |